## Bond dissociation enthalpies, computed (gas phase, 298.15 K, ±2 kJ/mol)

### Cc1ccc2ccc(C=O)nc2c1

| bond | radicals formed | bond dissociation enthalpy (kJ/mol) |
| --- | --- | --- |
| C-H | Cc1ccc2c[c]c(C=O)nc2c1 + hydrogen atom ([H]) | 483 |
| C-H | Cc1[c]c2nc(C=O)ccc2cc1 + hydrogen atom ([H]) | 481 |
| C-H | Cc1c[c]c2ccc(C=O)nc2c1 + hydrogen atom ([H]) | 473 |
| C-H | Cc1[c]cc2ccc(C=O)nc2c1 + hydrogen atom ([H]) | 472 |
| C-H | Cc1ccc2[c]cc(C=O)nc2c1 + hydrogen atom ([H]) | 471 |
| C-C | methyl radical ([CH3]) + O=Cc1ccc2cc[c]cc2n1 | 436 |
| C-H | Cc1ccc2ccc([C]=O)nc2c1 + hydrogen atom ([H]) | 391 |
| C-C | Cc1ccc2cc[c]nc2c1 + formyl radical ([CH]=O) | 390 |
| C-H | [CH2]c1ccc2ccc(C=O)nc2c1 + hydrogen atom ([H]) | 374 |

### Nc1ccccc1Br

| bond | radicals formed | bond dissociation enthalpy (kJ/mol) |
| --- | --- | --- |
| C-H | Nc1cc[c]cc1Br + hydrogen atom ([H]) | 476 |
| C-H | Nc1ccc[c]c1Br + hydrogen atom ([H]) | 475 |
| C-H | Nc1[c]cccc1Br + hydrogen atom ([H]) | 473 |
| C-H | Nc1c[c]ccc1Br + hydrogen atom ([H]) | 473 |
| C-N | amino radical ([NH2]) + Brc1[c]cccc1 | 446 |
| N-H | [NH]c1ccccc1Br + hydrogen atom ([H]) | 384 |
| C-Br | Nc1[c]cccc1 + bromine atom ([Br]) | 351 |

### C=Cc1cccc(C(=O)NCC(=O)O)c1

| bond | radicals formed | bond dissociation enthalpy (kJ/mol) |
| --- | --- | --- |
| C-C | vinyl radical ([CH]=C) + O=C(O)CNC(=O)c1c[c]ccc1 | 486 |
| C-H | C=Cc1c[c]cc(C(=O)NCC(=O)O)c1 + hydrogen atom ([H]) | 472 |
| C-H | C=Cc1[c]ccc(C(=O)NCC(=O)O)c1 + hydrogen atom ([H]) | 470 |
| O-H | C=Cc1cccc(C(=O)NCC([O])=O)c1 + hydrogen atom ([H]) | 467 |
| C-H | C=Cc1cc[c]c(C(=O)NCC(=O)O)c1 + hydrogen atom ([H]) | 467 |
| C-H | [CH]=Cc1cccc(C(=O)NCC(=O)O)c1 + hydrogen atom ([H]) | 466 |
| C-O | C=Cc1cccc(C(=O)NC[C]=O)c1 + hydroxyl radical ([OH]) | 465 |
| C-H | C=Cc1[c]c(C(=O)NCC(=O)O)ccc1 + hydrogen atom ([H]) | 463 |
| N-H | C=Cc1cccc(C(=O)[N]CC(=O)O)c1 + hydrogen atom ([H]) | 458 |
| C-H | C=[C]c1cccc(C(=O)NCC(=O)O)c1 + hydrogen atom ([H]) | 433 |
| C-C | C=Cc1c[c]ccc1 + O=[C]NCC(=O)O | 428 |
| C-N | C=Cc1cccc([C]=O)c1 + [NH]CC(=O)O | 405 |
| C-N | C=Cc1cccc(C([NH])=O)c1 + [CH2]C(=O)O | 380 |
| C-C | [CH2]NC(=O)c1cccc(C=C)c1 + O=[C]O | 360 |
| C-H | C=Cc1cccc(C(=O)N[CH]C(=O)O)c1 + hydrogen atom ([H]) | 349 |

### N#CCSCC1CC1

| bond | radicals formed | bond dissociation enthalpy (kJ/mol) |
| --- | --- | --- |
| C-C | [C]#N + [CH2]SCC1CC1 | 470 |
| C-H | N#CCSCC1[CH]C1 + hydrogen atom ([H]) | 456 |
| C-H | N#CCSC[C]1CC1 + hydrogen atom ([H]) | 449 |
| C-H | N#CCS[CH]C1CC1 + hydrogen atom ([H]) | 394 |
| C-C | [CH2]SCC#N + [CH]1CC1 | 394 |
| C-H | N#C[CH]SCC1CC1 + hydrogen atom ([H]) | 356 |
| C-S | N#CC[S] + [CH2]C1CC1 | 313 |
| C-S | [CH2]C#N + [S]CC1CC1 | 277 |

### c1cc(C2CO2)n[nH]1

| bond | radicals formed | bond dissociation enthalpy (kJ/mol) |
| --- | --- | --- |
| C-H | [c]1c[nH]nc1C1CO1 + hydrogen atom ([H]) | 507 |
| C-H | [c]1cc(C2CO2)n[nH]1 + hydrogen atom ([H]) | 500 |
| C-C | [c]1cc[nH]n1 + [CH]1CO1 | 481 |
| N-H | C1=CC(C2CO2)=N[N]1 + hydrogen atom ([H]) | 446 |
| C-H | [CH]1OC1c1cc[nH]n1 + hydrogen atom ([H]) | 433 |
| C-H | c1cc([C]2CO2)n[nH]1 + hydrogen atom ([H]) | 419 |

### OCCc1cc(-c2ccc(Cl)cc2)[nH]n1

| bond | radicals formed | bond dissociation enthalpy (kJ/mol) |
| --- | --- | --- |
| C-C | OCCc1c[c][nH]n1 + Clc1cc[c]cc1 | 527 |
| C-H | OCCc1[c]c(-c2ccc(Cl)cc2)[nH]n1 + hydrogen atom ([H]) | 504 |
| C-H | OCCc1cc(-c2c[c]c(Cl)cc2)[nH]n1 + hydrogen atom ([H]) | 480 |
| C-H | OCCc1cc(-c2[c]cc(Cl)cc2)[nH]n1 + hydrogen atom ([H]) | 469 |
| C-C | [CH2]CO + Clc1ccc(-c2c[c]n[nH]2)cc1 | 467 |
| O-H | [O]CCc1cc(-c2ccc(Cl)cc2)[nH]n1 + hydrogen atom ([H]) | 446 |
| N-H | OCCC1=N[N]C(c2ccc(Cl)cc2)=C1 + hydrogen atom ([H]) | 411 |
| C-Cl | OCCc1cc(-c2cc[c]cc2)[nH]n1 + chlorine atom ([Cl]) | 406 |
| C-O | hydroxyl radical ([OH]) + [CH2]Cc1cc(-c2ccc(Cl)cc2)[nH]n1 | 404 |
| C-H | O[CH]Cc1cc(-c2ccc(Cl)cc2)[nH]n1 + hydrogen atom ([H]) | 395 |
| C-H | OC[CH]c1cc(-c2ccc(Cl)cc2)[nH]n1 + hydrogen atom ([H]) | 381 |
| C-C | [CH2]O + [CH2]c1cc(-c2ccc(Cl)cc2)[nH]n1 | 331 |